**Isomers of C6H6F2N2O3 (computed, isolated molecules, 298.15 K, from a machine-learned potential, ±0.6 kcal/mol)**

isomer                                  relative enthalpy (kcal/mol)
N#C[C@@H]1COC[C@H]1C(F)(F)[N+](=O)[O-]  121.6
NC(=O)[C@@H]1C(=O)NC(=O)[C@H]1C(F)F     0.0